**Computed enthalpies of isomers of C6H11N3O3 (isolated molecules, 298.15 K, ±2 kJ/mol)**

| isomer | relative enthalpy (kJ/mol) |
| --- | --- |
| O=C(NCC1CC1)NC[N+](=O)[O-] | 426.7 |
| NC(=O)[C@@H]1CN(C(N)=O)CCO1 | 56.5 |
| CC(=O)CNC(=O)NCC(N)=O | 27.5 |
| NC(=O)N1CCN(C(=O)O)CC1 | 17.2 |
| CC(=O)NCC(=O)NCC(N)=O | 0.0 |